Conformers (calculated, gas phase, atoms numbered as in the SMILES, hydrogens last, ±0.004 eV)

O=CC[C@H](O)[C@@H](O)c1ccncc1:

conformer,shape,energy above the lowest (eV)
1,O1-C2-C3-C4 4°; C2-C3-C4-O5 -60°; C3-C4-O5-H18 66°; C3-C4-C6-O7 177°; C4-C6-O7-H20 -44°; hydrogen bond O5-H···O1 2.11 Å; hydrogen bond O7-H···O5 2.14 Å,0.000
2,O1-C2-C3-C4 -11°; C2-C3-C4-O5 56°; C3-C4-O5-H18 -54°; C3-C4-C6-O7 179°; C4-C6-O7-H20 -40°; hydrogen bond O5-H···O1 2.04 Å; hydrogen bond O7-H···O5 2.16 Å,0.039
3,O1-C2-C3-C4 7°; C2-C3-C4-O5 -62°; C3-C4-O5-H18 63°; C3-C4-C6-O7 -65°; C4-C6-O7-H20 -174°; hydrogen bond O5-H···O1 2.11 Å,0.067
4,O1-C2-C3-C4 1°; C2-C3-C4-O5 -166°; C3-C4-O5-H18 169°; C3-C4-C6-O7 65°; C4-C6-O7-H20 39°; hydrogen bond O7-H···O5 2.18 Å,0.079
5,O1-C2-C3-C4 95°; C2-C3-C4-O5 56°; C3-C4-O5-H18 -169°; C3-C4-C6-O7 174°; C4-C6-O7-H20 -173°; hydrogen bond O5-H···O7 2.13 Å,0.085

C#Cc1cc2cccc(C(C)=O)c2[nH]1:

conformer,shape,energy above the lowest (eV)
1,C8-C9-C10-C11 0°; hydrogen bond N14-H···O12 2.13 Å,0.000
2,C8-C9-C10-C11 179°,0.276

O=S(=O)(c1ccccc1)[C@H]1C[C@]2(OC(F)(F)F)SCN[C@H]12:

conformer,shape,energy above the lowest (eV)
1,O1-S2-C4-C5 159°; O1-S2-C10-C11 -61°; C11-C12-O13-C14 -60°; C12-O13-C14-F15 -49°,0.000
2,O1-S2-C4-C5 154°; O1-S2-C10-C11 -178°; C11-C12-O13-C14 -59°; C12-O13-C14-F15 73°,0.020
3,O1-S2-C4-C5 -26°; O1-S2-C10-C11 -180°; C11-C12-O13-C14 171°; C12-O13-C14-F15 -38°,0.025
4,O1-S2-C4-C5 156°; O1-S2-C10-C11 57°; C11-C12-O13-C14 171°; C12-O13-C14-F15 84°,0.059
5,O1-S2-C4-C5 -29°; O1-S2-C10-C11 179°; C11-C12-O13-C14 137°; C12-O13-C14-F15 43°,0.063

O=S(=O)(c1ccccc1)[C@H]1C[C@@]2(OC(F)(F)F)SCN[C@H]12:

conformer,shape,energy above the lowest (eV)
1,O1-S2-C4-C5 20°; O1-S2-C10-C11 73°; C11-C12-O13-C14 69°; C12-O13-C14-F15 -91°,0.000
2,O1-S2-C4-C5 -161°; O1-S2-C10-C11 73°; C11-C12-O13-C14 93°; C12-O13-C14-F15 95°,0.005
3,O1-S2-C4-C5 -26°; O1-S2-C10-C11 -176°; C11-C12-O13-C14 69°; C12-O13-C14-F15 151°,0.036
4,O1-S2-C4-C5 158°; O1-S2-C10-C11 52°; C11-C12-O13-C14 69°; C12-O13-C14-F15 150°,0.069
5,O1-S2-C4-C5 159°; O1-S2-C10-C11 52°; C11-C12-O13-C14 93°; C12-O13-C14-F15 94°,0.074